**Conformers (computed, gas phase, atoms numbered as in the SMILES, hydrogens last, machine-learned potential, ±0.1 kcal/mol)**

**OCCCOCOCc1ccc(Cl)cc1**

conformer: shape | ΔE (kcal/mol)
- 1: H16-O1-C2-C3 -38°; O1-C2-C3-C4 73°; C2-C3-C4-O5 -60°; C3-C4-O5-C6 170°; C4-O5-C6-O7 -173°; hydrogen bond O1-H···O5 1.95 Å | 0.00
- 2: H16-O1-C2-C3 -70°; O1-C2-C3-C4 178°; C2-C3-C4-O5 -60°; C3-C4-O5-C6 -82°; C4-O5-C6-O7 76° | 0.74
- 3: H16-O1-C2-C3 -67°; O1-C2-C3-C4 -62°; C2-C3-C4-O5 -65°; C3-C4-O5-C6 177°; C4-O5-C6-O7 66° | 0.97
- 4: H16-O1-C2-C3 -60°; O1-C2-C3-C4 -171°; C2-C3-C4-O5 61°; C3-C4-O5-C6 93°; C4-O5-C6-O7 -68° | 0.99
- 5: H16-O1-C2-C3 -65°; O1-C2-C3-C4 -63°; C2-C3-C4-O5 177°; C3-C4-O5-C6 -177°; C4-O5-C6-O7 -68° | 1.08

**OCCCOCOCc1ccc(F)cc1**

- 1: H16-O1-C2-C3 -36°; O1-C2-C3-C4 71°; C2-C3-C4-O5 -61°; C3-C4-O5-C6 169°; C4-O5-C6-O7 -64°; hydrogen bond O1-H···O5 1.93 Å | 0.00
- 2: H16-O1-C2-C3 -85°; O1-C2-C3-C4 54°; C2-C3-C4-O5 62°; C3-C4-O5-C6 -124°; C4-O5-C6-O7 79°; hydrogen bond O1-H···O7 2.06 Å | 1.67
- 3: H16-O1-C2-C3 66°; O1-C2-C3-C4 61°; C2-C3-C4-O5 65°; C3-C4-O5-C6 -170°; C4-O5-C6-O7 66° | 1.92
- 4: H16-O1-C2-C3 -80°; O1-C2-C3-C4 51°; C2-C3-C4-O5 56°; C3-C4-O5-C6 -138°; C4-O5-C6-O7 76°; hydrogen bond O1-H···O7 1.93 Å | 2.03
- 5: H16-O1-C2-C3 49°; O1-C2-C3-C4 -69°; C2-C3-C4-O5 60°; C3-C4-O5-C6 87°; C4-O5-C6-O7 70°; hydrogen bond O1-H···O5 2.03 Å | 3.24

**OCCCOCOCc1ccncc1**

- 1: H15-O1-C2-C3 38°; O1-C2-C3-C4 -73°; C2-C3-C4-O5 60°; C3-C4-O5-C6 -170°; C4-O5-C6-O7 172°; hydrogen bond O1-H···O5 1.96 Å | 0.00
- 2: H15-O1-C2-C3 80°; O1-C2-C3-C4 -50°; C2-C3-C4-O5 -54°; C3-C4-O5-C6 144°; C4-O5-C6-O7 -72°; hydrogen bond O1-H···O7 2.03 Å | 0.36
- 3: H15-O1-C2-C3 50°; O1-C2-C3-C4 -74°; C2-C3-C4-O5 59°; C3-C4-O5-C6 180°; C4-O5-C6-O7 -172°; hydrogen bond O1-H···O5 2.02 Å | 0.76
- 4: H15-O1-C2-C3 64°; O1-C2-C3-C4 -180°; C2-C3-C4-O5 -61°; C3-C4-O5-C6 -178°; C4-O5-C6-O7 68° | 0.87
- 5: H15-O1-C2-C3 -42°; O1-C2-C3-C4 -53°; C2-C3-C4-O5 114°; C3-C4-O5-C6 -81°; C4-O5-C6-O7 79°; hydrogen bond O1-H···O7 1.94 Å | 0.94